Electron affinities of radicals, calculated (gas phase, 298.15 K, from a machine-learned potential, ±3 kJ/mol)

radical	anion	electron affinity (kJ/mol)
COC(=O)n1nnc(F)c1O[CH]C=O	COC(=O)n1nnc(F)c1O[CH-]C=O	260
CO[C](C(F)(F)F)S(=O)(=O)c1cc(C=O)oc1S(N)(=O)=O	CO[C-](C(F)(F)F)S(=O)(=O)c1cc(C=O)oc1S(N)(=O)=O	340
COC(C(F)(F)F)S(=O)(=O)c1cc(C=O)oc1S([NH])(=O)=O	COC(C(F)(F)F)S(=O)(=O)c1cc(C=O)oc1S([NH-])(=O)=O	442
CO[C](C(N)=O)N(CN)c1cc(Br)c(Cl)c(CO)c1	CO[C-](C(N)=O)N(CN)c1cc(Br)c(Cl)c(CO)c1	182
COC(C([NH])=O)N(CN)c1cc(Br)c(Cl)c(CO)c1	COC(C([NH-])=O)N(CN)c1cc(Br)c(Cl)c(CO)c1	340
COC(C(N)=O)N(CN)c1cc(Br)c(Cl)c(C[O])c1	COC(C(N)=O)N(CN)c1cc(Br)c(Cl)c(C[O-])c1	303
COC(C)(C#CC1=NN=C[N]1)CS(C)(=O)=O	COC(C)(C#Cc1nnc[n-]1)CS(C)(=O)=O	369
COC(C)(C#Cc1nnc[nH]1)[CH]S(C)(=O)=O	COC(C)(C#Cc1nnc[nH]1)[CH-]S(C)(=O)=O	287
[CH2]S(=O)(=O)CC(C)(C#Cc1nnc[nH]1)OC	[CH2-]S(=O)(=O)CC(C)(C#Cc1nnc[nH]1)OC	284
COC(C)(C)c1ccccc1C(C)c1ncc([NH])cn1	COC(C)(C)c1ccccc1C(C)c1ncc([NH-])cn1	210
COC(C)(C[N]C(C)=O)C1CCCC1	COC(C)(C[N-]C(C)=O)C1CCCC1	274
[CH2]C(=O)NCC(C)(OC)C1CCCC1	[CH2-]C(=O)NCC(C)(OC)C1CCCC1	158
COC(C)(OC(=O)C1=C(OB(O)O)[N]N=N1)[Si](C)(C)CO	COC(C)(OC(=O)c1nn[n-]c1OB(O)O)[Si](C)(C)CO	386
COC(C)(OC(=O)c1nn[nH]c1OB([O])O)[Si](C)(C)CO	COC(C)(OC(=O)c1nn[nH]c1OB([O-])O)[Si](C)(C)CO	475